Conformers, computed (isolated molecules, atoms numbered as in the SMILES, hydrogens last, ±0.1 kcal/mol)

CCc1nc(NO)n(C(C)(C)C)n1

| conformer | shape | ΔE (kcal/mol) |
| --- | --- | --- |
| 1 | C1-C2-C3-N4 -61°; N4-C5-N6-O7 -110°; C5-N6-O7-H20 -137°; C5-N8-C9-C10 40° | 0.00 |
| 2 | C1-C2-C3-N4 64°; N4-C5-N6-O7 -110°; C5-N6-O7-H20 -137°; C5-N8-C9-C10 -82° | 0.00 |
| 3 | C1-C2-C3-N4 -64°; N4-C5-N6-O7 -4°; C5-N6-O7-H20 14°; C5-N8-C9-C10 49°; hydrogen bond O7-H···N4 1.98 Å | 0.02 |
| 4 | C1-C2-C3-N4 -64°; N4-C5-N6-O7 -102°; C5-N6-O7-H20 54°; C5-N8-C9-C10 27° | 0.58 |

C[C@]1(O[C@]23CCSC[C@]2(S)CCN3)CCCNCC1

| conformer | shape | ΔE (kcal/mol) |
| --- | --- | --- |
| 1 | C1-C2-O3-C4 36°; C2-O3-C4-C5 -79°; C8-C9-S10-H29 42°; O3 on C4 axial; N13 on C4 equatorial; S10 on C9 axial; C11 on C9 equatorial | 0.00 |
| 2 | C1-C2-O3-C4 41°; C2-O3-C4-C5 -83°; C8-C9-S10-H29 42°; O3 on C4 axial; N13 on C4 equatorial; S10 on C9 axial; C11 on C9 equatorial | 0.17 |
| 3 | C1-C2-O3-C4 43°; C2-O3-C4-C5 -84°; C8-C9-S10-H29 38°; O3 on C4 axial; N13 on C4 equatorial; S10 on C9 axial; C11 on C9 equatorial | 1.01 |
| 4 | C1-C2-O3-C4 159°; C2-O3-C4-C5 -85°; C8-C9-S10-H29 -138°; O3 on C4 axial; N13 on C4 equatorial; S10 on C9 axial; C11 on C9 equatorial | 1.87 |
| 5 | C1-C2-O3-C4 86°; C2-O3-C4-C5 -65°; C8-C9-S10-H29 43°; O3 on C4 axial; N13 on C4 equatorial; S10 on C9 axial; C11 on C9 equatorial | 2.17 |

C[C@]1(O[C@]23CCSC[C@@]2(S)CCN3)CCCNCC1

| conformer | shape | ΔE (kcal/mol) |
| --- | --- | --- |
| 1 | C1-C2-O3-C4 -32°; C2-O3-C4-C5 -61°; C8-C9-S10-H29 -70°; O3 on C4 axial; N13 on C4 equatorial; S10 on C9 equatorial; C11 on C9 axial | 0.00 |
| 2 | C1-C2-O3-C4 88°; C2-O3-C4-C5 -55°; C8-C9-S10-H29 81°; O3 on C4 axial; N13 on C4 equatorial; S10 on C9 equatorial; C11 on C9 axial | 0.58 |
| 3 | C1-C2-O3-C4 51°; C2-O3-C4-C5 -95°; C8-C9-S10-H29 -70° | 2.10 |
| 4 | C1-C2-O3-C4 -39°; C2-O3-C4-C5 -51°; C8-C9-S10-H29 34° | 2.66 |
| 5 | C1-C2-O3-C4 -79°; C2-O3-C4-C5 -84°; C8-C9-S10-H29 -175° | 4.69 |

C[C@]1(O[C@@]23CCSC[C@]2(S)CCN3)CCCNCC1

| conformer | shape | ΔE (kcal/mol) |
| --- | --- | --- |
| 1 | C1-C2-O3-C4 -43°; C2-O3-C4-C5 86°; C8-C9-S10-H29 39°; O3 on C4 equatorial; N13 on C4 axial; S10 on C9 axial; C11 on C9 equatorial | 0.00 |
| 2 | C1-C2-O3-C4 -78°; C2-O3-C4-C5 43°; C8-C9-S10-H29 34°; O3 on C4 equatorial; N13 on C4 axial; S10 on C9 axial; C11 on C9 equatorial | 0.94 |
| 3 | C1-C2-O3-C4 40°; C2-O3-C4-C5 55°; C8-C9-S10-H29 -173°; O3 on C4 equatorial; N13 on C4 axial; S10 on C9 axial; C11 on C9 equatorial | 1.10 |
| 4 | C1-C2-O3-C4 -83°; C2-O3-C4-C5 48°; C8-C9-S10-H29 37°; O3 on C4 equatorial; N13 on C4 axial; S10 on C9 axial; C11 on C9 equatorial | 1.22 |
| 5 | C1-C2-O3-C4 76°; C2-O3-C4-C5 85°; C8-C9-S10-H29 -175°; O3 on C4 equatorial; N13 on C4 axial; S10 on C9 axial; C11 on C9 equatorial | 2.40 |